## Computed vibrations (gas phase, harmonic)

### CC(=O)N[C@H]1CCCC[C@@H]1S, C8H15NOS

Frequencies (harmonic, cm-1): 38, 63, 77, 100, 137, 200, 214, 244, 299, 324, 349, 376, 411, 441, 465, 489, 548, 630, 662, 727, 817, 848, 871, 914, 932, 946, 979, 998, 1019, 1060, 1068, 1076, 1114, 1130, 1157, 1186, 1234, 1258, 1274, 1291, 1308, 1320, 1351, 1369, 1372, 1378, 1388, 1400, 1409, 1480, 1489, 1492, 1494, 1496, 1508, 1537, 1746, 2689, 3000, 3019, 3022, 3027, 3031, 3036, 3057, 3081, 3087, 3096, 3115, 3138, 3153, 3611
Zero-point energy: 590 kJ/mol
Entropy at 298.15 K (vibrations below 60 cm^-1 counted as 60): 456.4 J/(mol K)
Rotational constants (GHz): 1.251, 0.697, 0.480

### NC(=O)C1(C=O)CCCCC1, C8H13NO2

Frequencies (harmonic, cm-1): 39, 71, 132, 162, 204, 240, 286, 310, 335, 344, 384, 417, 446, 496, 584, 596, 640, 726, 776, 798, 842, 858, 880, 933, 953, 993, 1005, 1059, 1091, 1104, 1112, 1129, 1177, 1201, 1243, 1293, 1307, 1325, 1344, 1356, 1375, 1388, 1389, 1396, 1419, 1480, 1491, 1496, 1499, 1511, 1627, 1757, 1765, 2936, 3010, 3024, 3030, 3040, 3049, 3081, 3082, 3086, 3104, 3106, 3590, 3731
Zero-point energy: 542 kJ/mol
Entropy at 298.15 K (vibrations below 60 cm^-1 counted as 60): 423.8 J/(mol K)
Rotational constants (GHz): 1.654, 0.939, 0.792

### O=C(OC[C@H]1CC[C@H]2CCC[C@H]2C1)[C@@H]1CCS1, C14H22O2S

Frequencies (harmonic, cm-1): 25, 27, 41, 69, 88, 97, 114, 147, 186, 220, 238, 263, 268, 330, 346, 355, 409, 428, 457, 526, 582, 596, 625, 650, 669, 690, 725, 784, 786, 799, 828, 854, 870, 877, 893, 908, 918, 946, 958, 977, 984, 996, 1006, 1022, 1040, 1047, 1060, 1067, 1094, 1118, 1122, 1131, 1157, 1158, 1183, 1203, 1217, 1221, 1229, 1243, 1254, 1260, 1278, 1286, 1299, 1312, 1314, 1317, 1328, 1339, 1346, 1363, 1368, 1377, 1380, 1400, 1402, 1412, 1425, 1476, 1486, 1489, 1494, 1495, 1497, 1497, 1508, 1524, 1781, 3002, 3010, 3013, 3026, 3027, 3034, 3045, 3052, 3060, 3064, 3066, 3068, 3080, 3083, 3085, 3089, 3093, 3113, 3122, 3128, 3139, 3158
Zero-point energy: 904 kJ/mol
Entropy at 298.15 K (vibrations below 60 cm^-1 counted as 60): 540.6 J/(mol K)
Rotational constants (GHz): 1.045, 0.193, 0.181

### O=C(OC[C@H]1CC[C@H]2CCC[C@@H]2C1)[C@H]1CCS1, C14H22O2S

Frequencies (harmonic, cm-1): 17, 32, 34, 58, 63, 79, 103, 119, 180, 207, 247, 263, 304, 335, 347, 358, 397, 447, 488, 498, 532, 566, 607, 624, 655, 705, 754, 770, 789, 796, 832, 839, 862, 891, 899, 914, 930, 943, 961, 979, 981, 995, 1004, 1014, 1025, 1056, 1064, 1081, 1109, 1122, 1131, 1134, 1148, 1172, 1174, 1208, 1218, 1221, 1233, 1234, 1258, 1269, 1274, 1288, 1301, 1312, 1313, 1326, 1328, 1334, 1344, 1352, 1374, 1386, 1387, 1395, 1407, 1414, 1431, 1486, 1490, 1493, 1494, 1500, 1501, 1503, 1509, 1521, 1789, 2970, 2988, 3018, 3019, 3025, 3034, 3038, 3054, 3064, 3065, 3072, 3076, 3078, 3082, 3085, 3087, 3096, 3096, 3114, 3136, 3143, 3152
Zero-point energy: 903 kJ/mol
Entropy at 298.15 K (vibrations below 60 cm^-1 counted as 60): 549.2 J/(mol K)
Rotational constants (GHz): 0.902, 0.203, 0.177